Reaction enthalpies from bond strengths, computed (gas phase, 298.15 K, bond dissociation enthalpies in kcal/mol, from a machine-learned potential, ±0.6 kcal/mol)

C#CCC=Cc1cccc(CC)c1 + OO -> CO + C#CCC=Cc1cccc(CO)c1; broken C-C in C#CCC=Cc1cccc(CC)c1 78.0, O-O in OO 50.1; formed C-O in CO 91.8, C-O in C#CCC=Cc1cccc(CO)c1 81.9; ΔH 128.1 - 173.7 = -45.6 kcal/mol